Conformers of CNc1ccc2c3c(cnc2c1)CCC3 (calculated, isolated molecules, atoms numbered as in the SMILES, hydrogens last, machine-learned potential, ±0.004 eV)

conformer: shape; ΔE (eV)
- 1: C1-N2-C3-C4 167°; 0.000
- 2: C1-N2-C3-C4 22°; 0.056